## Bond strengths of Cc1nc(N)c[nH]1 (calculated, isolated molecules, 298.15 K, machine-learned potential, ±1.8 kJ/mol)

| bond | radicals formed | bond dissociation enthalpy (kJ/mol) |
| --- | --- | --- |
| N-H | CC1=NC(N)=C[N]1 + hydrogen atom ([H]) | 335 |
| N-H | Cc1nc([NH])c[nH]1 + hydrogen atom ([H]) | 357 |
| C-H | [CH2]c1nc(N)c[nH]1 + hydrogen atom ([H]) | 366 |
| C-N | Cc1n[c]c[nH]1 + amino radical ([NH2]) | 452 |
| C-C | methyl radical ([CH3]) + Nc1c[nH][c]n1 | 461 |
| C-H | Cc1nc(N)[c][nH]1 + hydrogen atom ([H]) | 464 |